## Bond strengths, calculated (gas phase, 298.15 K, ±0.5 kcal/mol)

### C1NC2CCC2CO1

bond: radicals formed; bond dissociation enthalpy (kcal/mol)
C-H: [CH]1NC2CCC2CO1 + hydrogen atom, [H]; 95.2
C-H: [CH]1OCNC2CCC12 + hydrogen atom, [H]; 95.2
N-H: C1[N]C2CCC2CO1 + hydrogen atom, [H]; 95.9
C-H: C1N[C]2CCC2CO1 + hydrogen atom, [H]; 96.0
C-H: [CH]1CC2COCNC12 + hydrogen atom, [H]; 100.6
C-H: C1NC2CC[C]2CO1 + hydrogen atom, [H]; 100.7
C-H: [CH]1CC2NCOCC12 + hydrogen atom, [H]; 101.2

### C1NC2CCC2CS1

C-H: [CH]1NC2CCC2CS1 + hydrogen atom, [H]; 90.5
C-H: [CH]1SCNC2CCC12 + hydrogen atom, [H]; 92.3
N-H: C1[N]C2CCC2CS1 + hydrogen atom, [H]; 95.0
C-H: C1N[C]2CCC2CS1 + hydrogen atom, [H]; 95.7
C-H: C1NC2CC[C]2CS1 + hydrogen atom, [H]; 98.2
C-H: [CH]1CC2CSCNC12 + hydrogen atom, [H]; 100.8
C-H: [CH]1CC2NCSCC12 + hydrogen atom, [H]; 101.2

### C1NC2CCC2O1

N-H: C1[N]C2CCC2O1 + hydrogen atom, [H]; 94.5
C-H: [CH]1NC2CCC2O1 + hydrogen atom, [H]; 94.7
C-H: [CH]1CC2NCOC12 + hydrogen atom, [H]; 99.7
C-H: [CH]1CC2OCNC12 + hydrogen atom, [H]; 99.9
C-H: C1NC2CC[C]2O1 + hydrogen atom, [H]; 101.1
C-H: C1N[C]2CCC2O1 + hydrogen atom, [H]; 101.7